Geometry and vibrations, calculated (isolated molecules, Å, at the energy minimum)

**COC(=O)[C@@H](N)N(C)[C@@]1(/N=N\c2ncncn2)CC[C@@H]1[Si](C)(C)C, C14H25N7O2Si**

Frequencies (harmonic, cm-1): 15, 33, 36, 59, 65, 69, 88, 95, 112, 124, 133, 142, 142, 153, 156, 157, 165, 176, 187, 201, 204, 210, 225, 230, 245, 257, 301, 324, 339, 354, 358, 372, 390, 402, 439, 450, 486, 544, 555, 610, 619, 640, 675, 684, 699, 703, 706, 710, 732, 754, 767, 770, 795, 810, 818, 850, 860, 865, 866, 877, 888, 917, 956, 968, 982, 985, 1001, 1026, 1041, 1045, 1078, 1101, 1121, 1131, 1154, 1163, 1180, 1184, 1198, 1211, 1218, 1230, 1248, 1260, 1276, 1281, 1283, 1284, 1285, 1290, 1291, 1305, 1322, 1405, 1423, 1433, 1436, 1457, 1459, 1463, 1465, 1468, 1471, 1475, 1478, 1484, 1496, 1497, 1508, 1509, 1523, 1581, 1605, 1626, 1665, 1794, 2996, 3022, 3024, 3025, 3056, 3067, 3086, 3095, 3095, 3098, 3100, 3104, 3105, 3107, 3110, 3119, 3126, 3139, 3151, 3164, 3182, 3184, 3188, 3501, 3605
Zero-point energy: 10.903 eV
Entropy at 298.15 K (vibrations below 60 cm^-1 counted as 60): 734.1 J/(mol K)
Rotational constants (GHz): 0.303, 0.198, 0.148

49
COC(=O)[C@@H](N)N(C)[C@@]1(/N=N\c2ncncn2)CC[C@@H]1[Si](C)(C)C C14H25N7O2Si
C 4.046 -0.376 2.127
O 2.777 0.281 2.006
C 1.740 -0.545 1.798
O 1.854 -1.739 1.693
C 0.416 0.219 1.737
N 0.312 0.948 2.974
N 0.203 1.023 0.517
C 1.243 1.976 0.177
C -0.420 0.285 -0.558
N -1.854 0.022 -0.202
N -2.521 0.897 0.357
C -2.046 2.215 0.636
N -1.886 3.023 -0.412
C -1.726 4.303 -0.087
N -1.713 4.809 1.144
C -1.904 3.895 2.098
N -2.102 2.597 1.916
C -0.342 0.872 -1.995
C 0.638 -0.242 -2.399
C 0.279 -1.003 -1.091
Si -0.727 -2.582 -1.317
C 0.477 -3.808 -2.062
C -2.149 -2.340 -2.505
C -1.313 -3.215 0.337
H 4.028 -1.071 2.962
H 4.278 -0.918 1.214
H 4.767 0.415 2.299
H -0.355 -0.551 1.727
H -0.571 1.441 3.015
H 1.072 1.604 3.081
H 1.641 2.404 1.093
H 0.821 2.788 -0.413
H 2.079 1.534 -0.376
H -1.595 4.999 -0.906
H -1.908 4.250 3.121
H -1.311 0.767 -2.478
H -0.028 1.906 -2.087
H 0.419 -0.746 -3.340
H 1.673 0.096 -2.422
H 1.150 -1.291 -0.503
H -0.007 -4.769 -2.245
H 1.320 -3.981 -1.392
H 0.872 -3.451 -3.015
H -2.589 -3.304 -2.764
H -1.820 -1.873 -3.436
H -2.927 -1.717 -2.065
H -2.071 -2.558 0.763
H -0.477 -3.280 1.035
H -1.747 -4.212 0.238

**C[Si](C)(C)/C=C\c1nnno1, C6H11N3OSi**

Frequencies (harmonic, cm-1): 27, 72, 94, 134, 136, 155, 156, 179, 207, 208, 217, 246, 288, 436, 552, 573, 652, 662, 685, 687, 705, 712, 725, 752, 780, 808, 819, 873, 874, 882, 987, 1019, 1049, 1091, 1212, 1285, 1287, 1296, 1300, 1414, 1425, 1455, 1462, 1465, 1466, 1475, 1483, 1574, 1645, 3025, 3032, 3032, 3107, 3108, 3108, 3109, 3111, 3142, 3143, 3178
Zero-point energy: 4.574 eV
Entropy at 298.15 K (vibrations below 60 cm^-1 counted as 60): 472.3 J/(mol K)
Rotational constants (GHz): 2.045, 0.548, 0.502

22
C[Si](C)(C)/C=C\c1nnno1 C6H11N3OSi
C 2.053 1.881 -0.456
Si 0.654 0.642 -0.448
C 1.154 -0.853 -1.439
C -0.885 1.455 -1.111
C 0.452 0.197 1.381
C -0.384 -0.634 2.026
C -1.408 -1.440 1.386
N -1.725 -1.533 0.126
N -2.758 -2.437 0.103
N -3.044 -2.858 1.244
O -2.164 -2.219 2.154
H 2.970 1.449 -0.051
H 1.807 2.763 0.136
H 2.266 2.214 -1.473
H 1.375 -0.557 -2.466
H 0.362 -1.598 -1.461
H 2.053 -1.312 -1.025
H -1.725 0.765 -1.124
H -1.155 2.327 -0.514
H -0.706 1.796 -2.133
H 1.146 0.709 2.045
H -0.340 -0.755 3.101

**CNc1nc(F)nn1CCN[C@@H]1CCC[C@@H]1P(C)C, C12H23FN5P**

Frequencies (harmonic, cm-1): 11, 28, 44, 55, 83, 94, 107, 118, 130, 143, 162, 167, 189, 208, 212, 231, 246, 249, 258, 270, 289, 327, 370, 399, 429, 456, 527, 584, 607, 629, 647, 680, 686, 692, 718, 722, 723, 760, 819, 832, 842, 853, 868, 887, 906, 914, 927, 950, 966, 983, 1005, 1033, 1054, 1065, 1086, 1100, 1103, 1131, 1158, 1165, 1167, 1185, 1200, 1217, 1239, 1254, 1262, 1269, 1290, 1313, 1318, 1326, 1329, 1331, 1345, 1359, 1380, 1401, 1413, 1450, 1458, 1466, 1470, 1473, 1476, 1484, 1490, 1492, 1497, 1505, 1509, 1513, 1520, 1527, 1567, 1607, 1674, 2933, 2982, 3009, 3015, 3020, 3024, 3031, 3043, 3056, 3068, 3095, 3100, 3107, 3107, 3110, 3112, 3121, 3128, 3134, 3136, 3152, 3423, 3481
Zero-point energy: 9.798 eV
Entropy at 298.15 K (vibrations below 60 cm^-1 counted as 60): 620.4 J/(mol K)
Rotational constants (GHz): 0.677, 0.176, 0.162

42
CNc1nc(F)nn1CCN[C@@H]1CCC[C@@H]1P(C)C C12H23FN5P
C 1.215 1.788 -2.241
N -0.072 1.299 -1.788
C -1.143 1.432 -2.600
N -1.162 2.174 -3.706
C -2.429 2.004 -4.114
F -2.867 2.594 -5.204
N -3.217 1.249 -3.403
N -2.360 0.881 -2.378
C -2.832 -0.119 -1.443
C -2.365 0.069 -0.007
N -1.067 -0.562 0.223
C -0.621 -0.444 1.608
C -0.325 1.011 2.010
C 0.797 0.926 3.067
C 1.068 -0.576 3.250
C 0.685 -1.195 1.900
P 1.987 -0.878 0.606
C 3.396 -1.758 1.396
C 1.573 -2.174 -0.633
H 1.937 1.599 -1.452
H 1.542 1.294 -3.158
H 1.160 2.856 -2.437
H -0.109 0.557 -1.095
H -3.915 -0.047 -1.490
H -2.556 -1.120 -1.793
H -2.281 1.134 0.212
H -3.131 -0.344 0.662
H -1.155 -1.548 -0.004
H -1.387 -0.845 2.290
H 0.007 1.563 1.131
H -1.215 1.507 2.394
H 0.522 1.403 4.005
H 1.692 1.427 2.699
H 0.406 -0.984 4.017
H 2.088 -0.791 3.559
H 0.525 -2.276 1.977
H 3.102 -2.736 1.782
H 3.818 -1.166 2.205
H 4.175 -1.897 0.647
H 0.747 -1.856 -1.266
H 1.324 -3.126 -0.159
H 2.443 -2.324 -1.272

**CSc1ccc(P(C)(C)=O)cc1, C9H13OPS**

Frequencies (harmonic, cm-1): 36, 60, 68, 114, 160, 184, 189, 206, 243, 246, 247, 294, 314, 378, 384, 406, 407, 510, 530, 638, 706, 721, 742, 746, 769, 820, 847, 856, 873, 914, 951, 969, 977, 990, 996, 1035, 1105, 1133, 1155, 1211, 1249, 1301, 1323, 1329, 1336, 1360, 1420, 1453, 1460, 1464, 1475, 1478, 1494, 1522, 1592, 1635, 3044, 3045, 3047, 3135, 3138, 3139, 3146, 3146, 3150, 3165, 3186, 3190, 3214
Zero-point energy: 5.441 eV
Entropy at 298.15 K (vibrations below 60 cm^-1 counted as 60): 485.2 J/(mol K)
Rotational constants (GHz): 1.991, 0.321, 0.299

25
CSc1ccc(P(C)(C)=O)cc1 C9H13OPS
C -4.294 0.846 1.737
S -3.304 -0.626 2.012
C -1.845 -0.291 1.097
C -1.626 0.869 0.356
C -0.431 1.038 -0.338
C 0.558 0.059 -0.306
P 2.069 0.366 -1.236
C 3.408 0.142 -0.053
C 2.220 -1.028 -2.366
O 2.065 1.684 -1.902
C 0.332 -1.104 0.438
C -0.851 -1.279 1.132
H -4.539 0.967 0.685
H -3.795 1.735 2.116
H -5.211 0.688 2.299
H -2.374 1.647 0.312
H -0.252 1.937 -0.913
H 3.331 0.914 0.710
H 3.364 -0.838 0.420
H 4.359 0.251 -0.573
H 2.187 -1.979 -1.834
H 3.162 -0.946 -2.906
H 1.398 -0.987 -3.078
H 1.084 -1.883 0.483
H -1.016 -2.181 1.707